Calculated heats of reaction (isolated molecules, 298.15 K, ±0.03 eV)

reaction: type; heat of reaction (eV); ΔG (eV); log10 K
- CC(=O)CC(=O)C=CCS + hydrogen bromide, Br ⇌ CC(=O)CC(=O)CC(Br)CS: addition of hydrogen bromide to the C=C bond; -0.653; -0.157; 2.7
- CC(=O)CC=CC(=O)CC#N + hydrogen chloride, Cl ⇌ CC(=O)CCC(Cl)C(=O)CC#N: addition of hydrogen chloride to the C=C bond; -0.559; -0.037; 0.6
- CC(=O)CC=CC(=O)CC(=O)O + bromine, BrBr ⇌ CC(=O)CC(Br)C(Br)C(=O)CC(=O)O: addition of bromine to the C=C bond; -1.065; -0.515; 8.7